## Bond lengths and angles, computed (isolated molecules, atoms numbered as in the SMILES, hydrogens last)

### NS(=O)(=O)[C@@]1([N+](=O)[O-])C[C@@H](O)NC[C@@]1(F)C(=O)Cc1nn[nH]n1

bond,length (Å)
N1-S2,1.605
S2=O3,1.428
S2=O4,1.422
S2-C5,1.840
C5-N6,1.527
N6=O7,1.216
N6-O8,1.219
C5-C9,1.530
C9-C10,1.527
C10-O11,1.403
C10-N12,1.451
N12-C13,1.443
C13-C14,1.547
C14-F15,1.385
C14-C16,1.542
C16=O17,1.204
C16-C18,1.528
C18-C19,1.485
C19:N20,1.355
N20:N21,1.307
N21:N22,1.314
N22:N23,1.322
C14-C5,1.552
N23:C19,1.325

angle,value (degrees)
N1-S2-O3,106.0
N1-S2-O4,112.9
N1-S2-C5,105.9
O3-S2-O4,121.4
O3-S2-C5,104.5
O4-S2-C5,104.9
S2-C5-N6,107.2
S2-C5-C9,105.7
S2-C5-C14,114.8
N6-C5-C9,110.9
N6-C5-C14,105.9
C9-C5-C14,112.2
C5-N6-O7,118.0
C5-N6-O8,116.9

### C#Cc1c[nH]cc1OC(=O)[C@@](S)(C=O)Oc1ccccc1/C=N/O

bond,length (Å)
C1#C2,1.207
C2-C3,1.418
C3:C4,1.378
C4:N5,1.362
N5:C6,1.373
C6:C7,1.371
C7-O8,1.377
O8-C9,1.330
C9=O10,1.201
C9-C11,1.540
C11-S12,1.833
C11-C13,1.540
C13=O14,1.196
C11-O15,1.388
O15-C16,1.380
C16:C17,1.390
C17:C18,1.391
C18:C19,1.390
C19:C20,1.386
C20:C21,1.396
C21-C22,1.465
C22=N23,1.278
N23-O24,1.404
C7:C3,1.423
C21:C16,1.399

angle,value (degrees)
C1-C2-C3,176.2
C2-C3-C4,128.8
C2-C3-C7,125.4
C4-C3-C7,105.8
C3-C4-N5,108.0
C4-N5-C6,111.0
N5-C6-C7,105.7
C6-C7-O8,131.4
C6-C7-C3,109.4
O8-C7-C3,119.2
C7-O8-C9,121.1
O8-C9-O10,126.3
O8-C9-C11,107.6
O10-C9-C11,126.0

### C#Cc1c[nH]cc1OC(=O)[C@@](S)(C=O)Oc1ccccc1/C=N\O

bond,length (Å)
C1#C2,1.207
C2-C3,1.418
C3:C4,1.378
C4:N5,1.363
N5:C6,1.372
C6:C7,1.371
C7-O8,1.378
O8-C9,1.329
C9=O10,1.202
C9-C11,1.536
C11-S12,1.838
C11-C13,1.541
C13=O14,1.196
C11-O15,1.382
O15-C16,1.377
C16:C17,1.387
C17:C18,1.391
C18:C19,1.386
C19:C20,1.389
C20:C21,1.398
C21-C22,1.468
C22=N23,1.282
N23-O24,1.407
C7:C3,1.422
C21:C16,1.407

angle,value (degrees)
C1-C2-C3,175.2
C2-C3-C4,129.2
C2-C3-C7,125.1
C4-C3-C7,105.7
C3-C4-N5,108.0
C4-N5-C6,111.0
N5-C6-C7,105.7
C6-C7-O8,131.1
C6-C7-C3,109.5
O8-C7-C3,119.4
C7-O8-C9,120.6
O8-C9-O10,126.4
O8-C9-C11,108.7
O10-C9-C11,124.7

### Cc1ccc(F)s1

bond,length (Å)
C1-C2,1.493
C2:C3,1.362
C3:C4,1.430
C4:C5,1.353
C5-F6,1.330
C5:S7,1.722
S7:C2,1.733

angle,value (degrees)
C1-C2-C3,128.4
C1-C2-S7,120.6
C3-C2-S7,111.0
C2-C3-C4,114.1
C3-C4-C5,110.4
C4-C5-F6,126.9
C4-C5-S7,113.8
F6-C5-S7,119.3
C5-S7-C2,90.7